A molecule relaxed and distorted: calculated positions (Å); atoms in the order of the SMILES, hydrogens last

COc1ccc(C(=O)CC2CCC2)cc1

Relaxed:
atom x y z
C1 -0.26 3.56 -4.65
O2 0.08 3.68 -3.28
C3 -0.08 2.58 -2.51
C4 0.27 2.73 -1.16
C5 0.15 1.66 -0.30
C6 -0.33 0.43 -0.75
C7 -0.49 -0.75 0.15
O8 -0.94 -1.80 -0.27
C9 -0.08 -0.61 1.60
C10 -0.24 -1.89 2.39
C11 0.70 -3.07 2.10
C12 0.72 -3.37 3.62
C13 0.26 -1.91 3.85
C14 -0.67 0.29 -2.09
C15 -0.55 1.36 -2.97
H16 0.35 2.81 -5.14
H17 -0.06 4.54 -5.09
H18 -1.31 3.31 -4.77
H19 0.64 3.69 -0.83
H20 0.42 1.80 0.74
H21 -0.67 0.20 2.05
H22 0.96 -0.28 1.64
H23 -1.28 -2.23 2.34
H24 1.68 -2.71 1.76
H25 0.35 -3.85 1.43
H26 1.66 -3.68 4.07
H27 -0.06 -4.08 3.89
H28 -0.47 -1.72 4.64
H29 1.11 -1.25 3.98
H30 -1.04 -0.66 -2.43
H31 -0.83 1.22 -4.01

0.71 eV higher:
atom x y z
C1 -0.22 3.53 -4.63
O2 0.06 3.68 -3.31
C3 -0.09 2.60 -2.52
C4 0.28 2.75 -1.17
C5 0.13 1.64 -0.29
C6 -0.30 0.46 -0.74
C7 -0.50 -0.77 0.14
O8 -0.97 -1.80 -0.28
C9 -0.06 -0.60 1.57
C10 -0.25 -1.86 2.39
C11 0.71 -3.08 2.14
C12 0.69 -3.36 3.63
C13 0.28 -1.92 3.84
C14 -0.68 0.31 -2.08
C15 -0.54 1.34 -2.97
H16 0.35 2.85 -5.12
H17 -0.06 4.55 -5.10
H18 -1.31 3.33 -4.76
H19 0.65 3.66 -0.86
H20 0.41 1.83 0.77
H21 -0.69 0.19 2.05
H22 0.93 -0.31 1.65
H23 -1.26 -2.18 2.33
H24 1.70 -2.74 1.76
H25 0.33 -3.83 1.43
H26 1.65 -3.67 4.05
H27 -0.08 -4.06 3.92
H28 -0.46 -1.72 4.65
H29 1.09 -1.22 3.96
H30 -1.05 -0.69 -2.43
H31 -0.83 1.20 -4.02